Calculated tautomeric equilibria (isolated molecules, 298.15 K, from a machine-learned potential, ±2 kJ/mol):

tautomer A	tautomer B	ΔH (A to B) (kJ/mol)	ΔG (A to B) (kJ/mol)	B at equilibrium (%)
CSc1ccc2nc(C3CC3)[nH]c2c1	CSc1ccc2[nH]c(C3CC3)nc2c1	-1.0	-0.2	52
CSc1ccc2nc(C=O)[nH]c2c1	CSc1ccc2c(c1)=NC(C=O)N=2	147.8	145.9	<1
CSc1ccc2nc(C=O)[nH]c2c1	CSc1ccc2c(c1)=NC(=CO)N=2	98.1	99.0	<1
CSc1ccc2nc(C=O)[nH]c2c1	CSc1ccc2[nH]c(C=O)nc2c1	-2.8	-1.5	65
CSc1ccc2nc(CN)[nH]c2c1	CSc1ccc2[nH]c(CN)nc2c1	1.5	0.6	44
CSc1ccc2nc(CO)[nH]c2c1	CSc1ccc2[nH]c(CO)nc2c1	1.6	0.4	46